# Tautomers, computed (isolated molecules, 298.15 K, ±1.4 kJ/mol)

tautomer A: tautomer B, ΔH (A to B) (kJ/mol), ΔG (A to B) (kJ/mol)
NC=CC=C=[N+]([O-])O: NC=CC=C[N+](=O)[O-], -160, -160
N=CCC=C=[N+]([O-])O: NC=CC=C[N+](=O)[O-], -194, -189
N=CCC=C[N+](=O)[O-]: NC=CC=C[N+](=O)[O-], -31, -29
S=C1CC(Cl)C1: SC1=CC(Cl)C1, 15, 12
C=C(O)ON=CC(C)C: CC(=O)ON=CC(C)C, -93, -94
C=CC(O)C=CC(=C)O: C=CC(O)C=CC(C)=O, -42, -45
C=C(O)CC(=O)O: CC(O)=CC(=O)O, -55, -53
CC(=O)CC(=O)O: CC(O)=CC(=O)O, -13, -8
C=C(O)C=C(O)O: CC(O)=CC(=O)O, -128, -126
CC(=O)C=C(O)O: CC(O)=CC(=O)O, -42, -40
C=C(C)C=CN: C=C(C)CC=N, 11, 8